Geometry and vibrations, calculated (gas phase, Å, at the energy minimum):

COC(=O)/C=C(\C)Cl, C5H7ClO2:

Frequencies (harmonic, cm-1): 47, 104, 156, 159, 165, 233, 296, 318, 352, 438, 463, 709, 748, 774, 888, 927, 994, 1064, 1069, 1125, 1186, 1218, 1244, 1369, 1419, 1476, 1481, 1496, 1497, 1508, 1692, 1775, 3050, 3066, 3115, 3148, 3182, 3183, 3220
Zero-point energy: 3.122 eV
Entropy at 298.15 K (vibrations below 60 cm^-1 counted as 60): 394.7 J/(mol K)
Rotational constants (GHz): 4.414, 0.789, 0.675

15
COC(=O)/C=C(\C)Cl
H 0.78 -1.48 -2.70
O 1.53 -0.55 -1.00
C 0.49 0.83 0.53
H -2.08 0.01 0.74
H 1.47 1.28 0.57
H -2.57 1.68 1.12
C 0.36 -0.32 -0.39
H 2.52 -1.69 -2.34
O -0.63 -0.99 -0.59
H 1.28 -2.57 -1.40
H -2.12 0.59 2.42
Cl -0.13 2.68 2.29
C -1.91 0.86 1.39
C -0.50 1.32 1.28
C 1.52 -1.65 -1.92

C(=N/[C@@H]1NCCc2ccc3c(c21)CCCN3)/c1cncnn1, C16H18N6:

Frequencies (harmonic, cm-1): 23, 37, 55, 87, 99, 108, 142, 154, 178, 201, 223, 286, 311, 317, 356, 365, 384, 398, 425, 433, 452, 464, 487, 500, 537, 548, 609, 615, 621, 639, 648, 687, 732, 764, 787, 805, 822, 827, 858, 878, 896, 908, 918, 928, 952, 954, 969, 991, 1009, 1025, 1041, 1046, 1052, 1090, 1100, 1104, 1120, 1129, 1133, 1170, 1199, 1204, 1208, 1213, 1225, 1248, 1250, 1283, 1289, 1301, 1307, 1330, 1346, 1365, 1374, 1377, 1380, 1384, 1389, 1398, 1414, 1446, 1461, 1482, 1483, 1492, 1497, 1502, 1514, 1518, 1539, 1548, 1606, 1638, 1653, 1689, 2961, 2970, 3012, 3032, 3040, 3047, 3070, 3070, 3091, 3099, 3103, 3126, 3161, 3162, 3178, 3208, 3488, 3601
Zero-point energy: 9.011 eV
Entropy at 298.15 K (vibrations below 60 cm^-1 counted as 60): 559.3 J/(mol K)
Rotational constants (GHz): 0.438, 0.212, 0.156

40
C(=N/[C@@H]1NCCc2ccc3c(c21)CCCN3)/c1cncnn1
H -1.23 1.74 0.54
C 2.59 -0.98 -2.14
C -0.13 -1.55 5.00
H 2.05 -2.52 -0.74
N -0.15 0.56 4.15
H -2.89 2.77 -1.20
N -0.58 -0.30 5.07
H 2.72 -1.67 -2.97
N 2.50 -0.79 0.31
C -1.39 0.67 -2.38
N -2.71 1.11 -2.51
H 1.15 2.16 2.66
H 0.50 -0.91 0.87
C 2.76 -1.69 -0.81
H 3.37 -0.22 -2.23
C 1.15 -0.22 0.30
C 1.07 1.17 2.22
C -0.80 0.47 -1.13
C -0.67 0.36 -3.54
C 0.61 -0.16 -3.46
C -3.08 0.91 -0.15
H -2.89 1.56 -3.40
C 0.52 -0.02 -1.06
H 3.76 -2.09 -0.70
H -4.38 1.89 -1.57
C 1.22 -0.36 -2.22
H -1.41 0.04 0.89
H -3.51 -0.08 -0.34
C 0.67 0.12 3.19
H 3.15 -0.01 0.25
H -0.51 -2.22 5.76
C -3.32 1.77 -1.37
C 1.15 -1.20 3.20
C -1.59 0.80 0.12
N 0.73 -2.05 4.12
H -3.59 1.33 0.72
H 1.87 -1.53 2.46
N 1.28 1.07 0.97
H -1.14 0.50 -4.51
H 1.14 -0.42 -4.36